**Isomers (computed, gas phase, 298.15 K, machine-learned potential, ±1 kJ/mol)**

**C14H21N7O3**

isomer: ΔH relative to the lowest isomer listed (kJ/mol)
- CC(C)[C@H](CN)N[C@H]1C[C@H](OC(=O)n2cnnc2)Cc2nnoc21: 10
- CC(C)[C@H](CN)N[C@H]1C[C@@H](OC(=O)n2cnnc2)Cc2nnoc21: 8
- CC(C)[C@H](CN)N[C@@H]1C[C@@H](OC(=O)n2cnnc2)Cc2nnoc21: 0
- CC(C)[C@H](CN)N[C@@H]1C[C@H](OC(=O)n2cnnc2)Cc2nnoc21: 0

**C4H8O3S**

- C[S@](=O)[C@H]1O[C@H]1CO: 6
- C[S@](=O)[C@@H]1O[C@@H]1CO: 5
- C[S@](=O)[C@@H]1O[C@H]1CO: 5
- C[S@](=O)[C@H]1O[C@@H]1CO: 0

**C8H11NO5**

- COC(=O)[C@H]1COC(=O)[C@H]1NC(C)=O: 8
- COC(=O)[C@H]1COC(=O)[C@@H]1NC(C)=O: 0